A distorted molecule, calculated positions (Å) and forces (kcal/mol/Å, ±0.2). Atoms in the order of the SMILES, hydrogens last

# C=CC/C(O)=C/C(=O)CCC(C)=O

Energy above the relaxed shape: 9.8 kcal/mol

27
positions, forces
C 4.507 0.560 1.494 -23.4 -7.5 25.1
C 3.397 1.300 1.347 4.2 -68.3 71.5
C 2.237 1.141 2.348 10.0 16.9 -52.3
C 0.965 0.677 1.702 -3.3 -13.6 18.1
O -0.107 0.824 2.482 25.9 15.6 15.9
C 0.880 0.052 0.512 -19.9 2.4 -22.3
C -0.419 -0.376 -0.036 22.6 2.1 34.7
O -1.457 -0.283 0.631 -2.2 1.7 -6.4
C -0.430 -1.023 -1.360 6.9 -14.3 -36.8
C -1.839 -1.405 -1.785 7.7 17.8 -34.6
C -2.682 -0.149 -2.033 6.4 17.5 -6.0
C -4.170 -0.316 -1.841 18.7 -40.5 2.6
O -2.179 0.912 -2.394 -11.2 -29.1 9.9
H 5.306 0.613 0.813 20.1 3.0 -16.2
H 4.613 -0.160 2.333 -2.9 15.1 -15.3
H 3.286 1.915 0.542 -9.0 39.8 -44.5
H 2.028 2.122 2.698 -7.4 21.0 16.7
H 2.486 0.524 3.182 5.4 -11.7 10.9
H -0.846 0.450 1.995 -22.1 -9.1 -12.0
H 1.746 -0.026 -0.110 7.8 -3.3 -3.6
H 0.045 -0.353 -2.107 -9.3 -4.3 9.9
H 0.213 -1.923 -1.376 -4.5 9.0 8.5
H -2.314 -2.030 -1.053 -5.4 -8.1 4.2
H -1.809 -1.918 -2.791 -1.1 5.7 24.5
H -4.506 -1.237 -2.379 4.1 16.7 10.3
H -4.689 0.530 -2.171 -16.7 26.4 -11.5
H -4.340 -0.472 -0.774 -1.5 -1.2 -1.1